Heats of reaction, computed (isolated molecules, 298.15 K, ±0.03 eV):

reaction: type; heat of reaction (eV)
- COS(=O)(=O)c1cccc(S(C)=O)c1 + O -> CO + CS(=O)c1cccc(S(=O)(=O)O)c1: hydrolysis of the sulfonate or sulfate; 0.229
- COS(=O)(=O)c1cccc(S)c1 + ClCl -> O=S(=O)(OCCl)c1cccc(S)c1 + Cl: chlorination of a saturated carbon; -1.196
- COc1cccc(S(=O)(=O)OC)c1 + ClCl -> COc1cccc(S(=O)(=O)OCCl)c1 + Cl: chlorination of a saturated carbon; -1.103
- CS(=O)COS(=O)(=O)c1ccccc1 + O[N+](=O)[O-] -> CS(=O)COS(=O)(=O)c1cccc([N+](=O)[O-])c1 + O: nitration of the aromatic ring with nitric acid; -1.237
- C[Si](C)(C)COS(=O)(=O)c1ccccc1 + O -> C[Si](C)(C)CO + O=S(=O)(O)c1ccccc1: hydrolysis of the sulfonate or sulfate; 0.340
- Cc1ccc(COS(=O)(=O)c2ccccc2)cc1 + ClCl -> O=S(=O)(OCc1ccc(CCl)cc1)c1ccccc1 + Cl: chlorination of a saturated carbon; -1.205
- N#CCCOS(=O)(=O)c1ccccc1 + C -> CCC#N + COS(=O)(=O)c1ccccc1: exchange of groups with methane; 0.163
- N#CCOS(=O)(=O)c1ccccc1 + ClCl -> N#CCOS(=O)(=O)c1cccc(Cl)c1 + Cl: chlorination of the aromatic ring; -1.215
- NCCOS(=O)(=O)c1ccccc1 + C -> CCOS(=O)(=O)c1ccccc1 + CN: exchange of groups with methane; 0.210
- O=CCOS(=O)(=O)c1ccccc1 + CN -> CN=CCOS(=O)(=O)c1ccccc1 + O: imine formation with methylamine; -0.281
- O=S(=O)(OCB(O)O)c1ccccc1 + ClCl -> O=S(=O)(OCB(O)O)c1cccc(Cl)c1 + Cl: chlorination of the aromatic ring; -1.152
- O=S(=O)(OCBr)c1ccccc1 + O[N+](=O)[O-] -> O=[N+]([O-])c1ccccc1S(=O)(=O)OCBr + O: nitration of the aromatic ring with nitric acid; -0.877